Conformers (calculated, isolated molecules, atoms numbered as in the SMILES, hydrogens last, machine-learned potential, ±0.4 kJ/mol)

C/C=C/[C@H]1CCC[C@@]1(C#N)C[C@H](C[C@H]1C[C@H]1C)S(C)(=O)=O:

| conformer | shape | relative energy (kJ/mol) |
| --- | --- | --- |
| 1 | C2-C3-C4-C5 6°; C7-C8-C11-C12 -70°; C8-C11-C12-C13 -114°; C11-C12-C13-C14 -178°; C12-C13-C14-C15 -142° | 0.0 |
| 2 | C2-C3-C4-C5 127°; C7-C8-C11-C12 -64°; C8-C11-C12-C13 -111°; C11-C12-C13-C14 -179°; C12-C13-C14-C15 -142° | 3.9 |
| 3 | C2-C3-C4-C5 125°; C7-C8-C11-C12 -50°; C8-C11-C12-C13 -72°; C11-C12-C13-C14 104°; C12-C13-C14-C15 67° | 11.1 |
| 4 | C2-C3-C4-C5 5°; C7-C8-C11-C12 -51°; C8-C11-C12-C13 -69°; C11-C12-C13-C14 100°; C12-C13-C14-C15 74° | 13.5 |
| 5 | C2-C3-C4-C5 -10°; C7-C8-C11-C12 -166°; C8-C11-C12-C13 -80°; C11-C12-C13-C14 166°; C12-C13-C14-C15 -148° | 13.8 |

C/C=C/[C@H]1CCC[C@@]1(C#N)C[C@H](C[C@@H]1C[C@@H]1C)S(C)(=O)=O:

| conformer | shape | relative energy (kJ/mol) |
| --- | --- | --- |
| 1 | C2-C3-C4-C5 127°; C7-C8-C11-C12 -70°; C8-C11-C12-C13 -128°; C11-C12-C13-C14 69°; C12-C13-C14-C15 151° | 0.0 |
| 2 | C2-C3-C4-C5 3°; C7-C8-C11-C12 -110°; C8-C11-C12-C13 -140°; C11-C12-C13-C14 67°; C12-C13-C14-C15 145° | 3.2 |
| 3 | C2-C3-C4-C5 0°; C7-C8-C11-C12 -64°; C8-C11-C12-C13 -101°; C11-C12-C13-C14 163°; C12-C13-C14-C15 -179° | 10.7 |
| 4 | C2-C3-C4-C5 5°; C7-C8-C11-C12 -44°; C8-C11-C12-C13 -67°; C11-C12-C13-C14 166°; C12-C13-C14-C15 -179° | 13.3 |
| 5 | C2-C3-C4-C5 130°; C7-C8-C11-C12 -70°; C8-C11-C12-C13 -103°; C11-C12-C13-C14 167°; C12-C13-C14-C15 178° | 15.9 |

C/C=C/[C@H]1CCC[C@@]1(C#N)C[C@@H](C[C@@H]1C[C@H]1C)S(C)(=O)=O:

| conformer | shape | relative energy (kJ/mol) |
| --- | --- | --- |
| 1 | C2-C3-C4-C5 128°; C7-C8-C11-C12 174°; C8-C11-C12-C13 81°; C11-C12-C13-C14 -147°; C12-C13-C14-C15 149° | 0.0 |
| 2 | C2-C3-C4-C5 -9°; C7-C8-C11-C12 179°; C8-C11-C12-C13 89°; C11-C12-C13-C14 -154°; C12-C13-C14-C15 149° | 1.5 |
| 3 | C2-C3-C4-C5 118°; C7-C8-C11-C12 174°; C8-C11-C12-C13 81°; C11-C12-C13-C14 -147°; C12-C13-C14-C15 147° | 2.9 |
| 4 | C2-C3-C4-C5 118°; C7-C8-C11-C12 175°; C8-C11-C12-C13 79°; C11-C12-C13-C14 61°; C12-C13-C14-C15 -89° | 3.9 |
| 5 | C2-C3-C4-C5 -14°; C7-C8-C11-C12 -60°; C8-C11-C12-C13 96°; C11-C12-C13-C14 56°; C12-C13-C14-C15 -93° | 4.4 |

C/C=C/C[Si@](C)(CCCN)c1cccc(Br)c1:

| conformer | shape | relative energy (kJ/mol) |
| --- | --- | --- |
| 1 | C2-C3-C4-Si5 102°; C3-C4-Si5-C6 53°; C4-Si5-C7-C8 164°; Si5-C7-C8-C9 70°; C7-C8-C9-N10 61° | 0.0 |
| 2 | C2-C3-C4-Si5 104°; C3-C4-Si5-C6 -67°; C4-Si5-C7-C8 -179°; Si5-C7-C8-C9 178°; C7-C8-C9-N10 -180° | 0.7 |
| 3 | C2-C3-C4-Si5 -104°; C3-C4-Si5-C6 67°; C4-Si5-C7-C8 -56°; Si5-C7-C8-C9 -177°; C7-C8-C9-N10 -63° | 1.5 |
| 4 | C2-C3-C4-Si5 105°; C3-C4-Si5-C6 58°; C4-Si5-C7-C8 -94°; Si5-C7-C8-C9 72°; C7-C8-C9-N10 -67° | 2.0 |
| 5 | C2-C3-C4-Si5 -96°; C3-C4-Si5-C6 -53°; C4-Si5-C7-C8 -179°; Si5-C7-C8-C9 177°; C7-C8-C9-N10 -64° | 2.2 |